# Computed bond dissociation enthalpies of CS(=O)CCCF (isolated molecules, 298.15 K, ±0.4 kcal/mol)

{"bond": "C-S", "radicals_formed": "[CH3] + O=[S]CCCF", "bond_dissociation_enthalpy_kcal_per_mol": 54.5}
{"bond": "C-S", "radicals_formed": "C[S]=O + [CH2]CCF", "bond_dissociation_enthalpy_kcal_per_mol": 54.7}
{"bond": "C-C", "radicals_formed": "[CH2]CS(C)=O + [CH2]F", "bond_dissociation_enthalpy_kcal_per_mol": 90.9}
{"bond": "C-C", "radicals_formed": "[CH2]S(C)=O + [CH2]CF", "bond_dissociation_enthalpy_kcal_per_mol": 90.9}
{"bond": "C-H", "radicals_formed": "CS(=O)C[CH]CF + [H]", "bond_dissociation_enthalpy_kcal_per_mol": 98.4}
{"bond": "C-H", "radicals_formed": "CS(=O)[CH]CCF + [H]", "bond_dissociation_enthalpy_kcal_per_mol": 98.6}
{"bond": "C-H", "radicals_formed": "CS(=O)CC[CH]F + [H]", "bond_dissociation_enthalpy_kcal_per_mol": 99.8}
{"bond": "C-H", "radicals_formed": "[CH2]S(=O)CCCF + [H]", "bond_dissociation_enthalpy_kcal_per_mol": 101.4}
{"bond": "C-F", "radicals_formed": "[CH2]CCS(C)=O + [F]", "bond_dissociation_enthalpy_kcal_per_mol": 113.4}